Reaction energies, computed (isolated molecules, 298.15 K, ±2 kJ/mol)

{"reaction": "C#N + CCN=CCCl → N#CCN=CCCl + C", "type": "reverse of the exchange of groups with methane", "reaction_enthalpy_kj_per_mol": -18.8}
{"reaction": "N#CCN=CC(Cl)Cl + Cl → N#CCN=CCCl + ClCl", "type": "reverse of the chlorination of a saturated carbon", "reaction_enthalpy_kj_per_mol": 106.7}
{"reaction": "Sc1ncc(Cl)nc1Cl + Cl → Sc1cnc(Cl)cn1 + ClCl", "type": "reverse of the chlorination of the aromatic ring", "reaction_enthalpy_kj_per_mol": 123.7}
{"reaction": "Sc1cnc(Cl)c(Cl)n1 + Cl → Sc1cnc(Cl)cn1 + ClCl", "type": "reverse of the chlorination of the aromatic ring", "reaction_enthalpy_kj_per_mol": 116.7}
{"reaction": "C=CC(Br)CC=O → C=C=CCC=O + Br", "type": "reverse of the addition of hydrogen bromide to the C=C bond", "reaction_enthalpy_kj_per_mol": 113.0}
{"reaction": "C=C1CC=CCC1CC=O → C=C=CCC=O + C=CC=C", "type": "reverse of the Diels-Alder reaction with 1,3-butadiene", "reaction_enthalpy_kj_per_mol": 217.2}
{"reaction": "CC(Cl)C=CS(C)=O → C=CC=CS(C)=O + Cl", "type": "reverse of the addition of hydrogen chloride to the C=C bond", "reaction_enthalpy_kj_per_mol": 51.9}
{"reaction": "CS(=O)C1C=CCCC1 → C=CC=CS(C)=O + C=C", "type": "reverse of the Diels-Alder reaction with ethylene", "reaction_enthalpy_kj_per_mol": 173.8}